Bond dissociation enthalpies, calculated (isolated molecules, 298.15 K, some bonds left out, from a machine-learned potential, ±0.6 kcal/mol)

NC(CP(CO)c1ccncc1Br)C(F)(F)F

bond: radicals formed | bond dissociation enthalpy (kcal/mol)
C-N: [NH2] + OCP(C[CH]C(F)(F)F)c1ccncc1Br | 87.7
C-C: N[CH]C(F)(F)F + [CH2]P(CO)c1ccncc1Br | 78.4
C-P: [CH2]C(N)C(F)(F)F + OC[P]c1ccncc1Br | 72.5
C-P: NC(C[P]c1ccncc1Br)C(F)(F)F + [CH2]O | 67.2
C-O: [CH2]P(CC(N)C(F)(F)F)c1ccncc1Br + [OH] | 88.0
C-P: NC(C[P]CO)C(F)(F)F + Brc1[c]ccnc1 | 86.0
C-Br: NC(CP(CO)c1[c]cncc1)C(F)(F)F + [Br] | 79.4
C-C: N[CH]CP(CO)c1ccncc1Br + F[C](F)F | 91.9
C-F: NC(CP(CO)c1ccncc1Br)[C](F)F + [F] | 126.6
N-H: [NH]C(CP(CO)c1ccncc1Br)C(F)(F)F + [H] | 101.8
C-H: N[C](CP(CO)c1ccncc1Br)C(F)(F)F + [H] | 89.1
C-H: NC([CH]P(CO)c1ccncc1Br)C(F)(F)F + [H] | 95.6
C-H: NC(CP([CH]O)c1ccncc1Br)C(F)(F)F + [H] | 83.9
O-H: NC(CP(C[O])c1ccncc1Br)C(F)(F)F + [H] | 100.6
C-H: NC(CP(CO)c1[c]cncc1Br)C(F)(F)F + [H] | 112.0
C-H: NC(CP(CO)c1c[c]ncc1Br)C(F)(F)F + [H] | 107.0
C-H: NC(CP(CO)c1ccn[c]c1Br)C(F)(F)F + [H] | 104.6

NC(Cl)C1NCC1C#Cc1cncc2ncc(S(N)(=O)=O)nc12

C-N: [NH2] + NS(=O)(=O)c1cnc2cncc(C#CC3CNC3[CH]Cl)c2n1 | 92.6
C-Cl: N[CH]C1NCC1C#Cc1cncc2ncc(S(N)(=O)=O)nc12 + [Cl] | 81.6
C-C: N[CH]Cl + NS(=O)(=O)c1cnc2cncc(C#CC3[CH]NC3)c2n1 | 88.1
C-C: NC(Cl)C1[CH]CN1 + [C]#Cc1cncc2ncc(S(N)(=O)=O)nc12 | 132.7
C-C: [C]#CC1CNC1C(N)Cl + NS(=O)(=O)c1cnc2cnc[c]c2n1 | 147.8
C-S: NC(Cl)C1NCC1C#Cc1cncc2nc[c]nc12 + N[S](=O)=O | 82.2
N-S: NC(Cl)C1NCC1C#Cc1cncc2ncc([S](=O)=O)nc12 + [NH2] | 84.2
N-H: [NH]C(Cl)C1NCC1C#Cc1cncc2ncc(S(N)(=O)=O)nc12 + [H] | 104.3
C-H: N[C](Cl)C1NCC1C#Cc1cncc2ncc(S(N)(=O)=O)nc12 + [H] | 94.0
C-H: NC(Cl)[C]1NCC1C#Cc1cncc2ncc(S(N)(=O)=O)nc12 + [H] | 95.3
N-H: NC(Cl)C1[N]CC1C#Cc1cncc2ncc(S(N)(=O)=O)nc12 + [H] | 98.4
C-H: NC(Cl)C1N[CH]C1C#Cc1cncc2ncc(S(N)(=O)=O)nc12 + [H] | 96.7
C-H: NC(Cl)C1NC[C]1C#Cc1cncc2ncc(S(N)(=O)=O)nc12 + [H] | 87.9
C-H: NC(Cl)C1NCC1C#Cc1[c]ncc2ncc(S(N)(=O)=O)nc12 + [H] | 111.9
C-H: NC(Cl)C1NCC1C#Cc1cn[c]c2ncc(S(N)(=O)=O)nc12 + [H] | 110.0
C-H: NC(Cl)C1NCC1C#Cc1cncc2n[c]c(S(N)(=O)=O)nc12 + [H] | 111.4
N-H: [NH]S(=O)(=O)c1cnc2cncc(C#CC3CNC3C(N)Cl)c2n1 + [H] | 112.4

NC(Cl)c1cc(C(=O)Nc2ccccc2)ncn1

C-N: [NH2] + O=C(Nc1ccccc1)c1cc([CH]Cl)ncn1 | 78.9
C-Cl: N[CH]c1cc(C(=O)Nc2ccccc2)ncn1 + [Cl] | 62.1
C-C: N[CH]Cl + O=C(Nc1ccccc1)c1c[c]ncn1 | 95.9
C-C: NC(Cl)c1c[c]ncn1 + O=[C]Nc1ccccc1 | 100.1
C-N: NC(Cl)c1cc([C]=O)ncn1 + [NH]c1ccccc1 | 92.2
N-H: [NH]C(Cl)c1cc(C(=O)Nc2ccccc2)ncn1 + [H] | 106.2
C-H: N[C](Cl)c1cc(C(=O)Nc2ccccc2)ncn1 + [H] | 78.9
C-H: NC(Cl)c1[c]c(C(=O)Nc2ccccc2)ncn1 + [H] | 117.2
N-H: NC(Cl)c1cc(C(=O)[N]c2ccccc2)ncn1 + [H] | 102.2
C-H: NC(Cl)c1cc(C(=O)Nc2[c]cccc2)ncn1 + [H] | 113.8
C-H: NC(Cl)c1cc(C(=O)Nc2c[c]ccc2)ncn1 + [H] | 112.7
C-H: NC(Cl)c1cc(C(=O)Nc2cc[c]cc2)ncn1 + [H] | 113.5
C-H: NC(Cl)c1cc(C(=O)Nc2ccccc2)n[c]n1 + [H] | 109.7

NC(F)(F)N1CCC(CO)C1

C-N: [NH2] + OCC1CCN([C](F)F)C1 | 98.8
C-F: N[C](F)N1CCC(CO)C1 + [F] | 122.5
C-N: N[C](F)F + OCC1CC[N]C1 | 90.7
C-C: NC(F)(F)N1C[CH]CC1 + [CH2]O | 85.3
C-O: [CH2]C1CCN(C(N)(F)F)C1 + [OH] | 95.1
N-H: [NH]C(F)(F)N1CCC(CO)C1 + [H] | 108.5
C-H: NC(F)(F)N1[CH]CC(CO)C1 + [H] | 94.7
C-H: NC(F)(F)N1C[CH]C(CO)C1 + [H] | 98.1
C-H: NC(F)(F)N1CC[C](CO)C1 + [H] | 98.0
C-H: NC(F)(F)N1CCC([CH]O)C1 + [H] | 94.0
O-H: NC(F)(F)N1CCC(C[O])C1 + [H] | 105.6
C-H: NC(F)(F)N1[CH]C(CO)CC1 + [H] | 94.0

NC(F)Sc1nnon1

C-N: [NH2] + F[CH]Sc1nnon1 | 92.9
C-F: N[CH]Sc1nnon1 + [F] | 106.7
C-S: NC(F)[S] + [c]1nnon1 | 96.7
N-H: [NH]C(F)Sc1nnon1 + [H] | 104.5
C-H: N[C](F)Sc1nnon1 + [H] | 95.9

NC(F)c1[nH]nnc1Cl

C-N: [NH2] + F[CH]c1[nH]nnc1Cl | 84.1
C-F: N[CH]c1[nH]nnc1Cl + [F] | 101.6
C-C: N[CH]F + Clc1[c][nH]nn1 | 113.1
C-Cl: NC(F)c1[c]nn[nH]1 + [Cl] | 100.1
N-H: [NH]C(F)c1[nH]nnc1Cl + [H] | 105.8
C-H: N[C](F)c1[nH]nnc1Cl + [H] | 89.1
N-H: NC(F)C1=C(Cl)N=N[N]1 + [H] | 103.7

NC(NC1CCCCN1)c1ccnc2cnnnc12

C-N: [NH2] + [CH](NC1CCCCN1)c1ccnc2cnnnc12 | 60.6
C-N: N[CH]c1ccnc2cnnnc12 + [NH]C1CCCCN1 | 57.9
C-N: [NH]C(N)c1ccnc2cnnnc12 + [CH]1CCCCN1 | 80.5
C-C: N[CH]NC1CCCCN1 + [c]1ccnc2cnnnc12 | 99.6
N-H: [NH]C(NC1CCCCN1)c1ccnc2cnnnc12 + [H] | 101.6
C-H: N[C](NC1CCCCN1)c1ccnc2cnnnc12 + [H] | 60.7
N-H: NC([N]C1CCCCN1)c1ccnc2cnnnc12 + [H] | 98.6
C-H: NC(N[C]1CCCCN1)c1ccnc2cnnnc12 + [H] | 90.2
C-H: NC(NC1[CH]CCCN1)c1ccnc2cnnnc12 + [H] | 100.6
C-H: NC(NC1C[CH]CCN1)c1ccnc2cnnnc12 + [H] | 99.0
C-H: NC(NC1CC[CH]CN1)c1ccnc2cnnnc12 + [H] | 98.1
C-H: NC(NC1CCC[CH]N1)c1ccnc2cnnnc12 + [H] | 91.0
N-H: NC(NC1CCCC[N]1)c1ccnc2cnnnc12 + [H] | 93.1
C-H: NC(NC1CCCCN1)c1[c]cnc2cnnnc12 + [H] | 113.9
C-H: NC(NC1CCCCN1)c1c[c]nc2cnnnc12 + [H] | 107.2
C-H: NC(NC1CCCCN1)c1ccnc2[c]nnnc12 + [H] | 106.4

NC(NCn1nc(F)c2c(C(F)(F)F)cnnc21)C1CCSC1

C-N: [NH2] + Fc1nn(CN[CH]C2CCSC2)c2nncc(C(F)(F)F)c12 | 83.3
C-N: N[CH]C1CCSC1 + [NH]Cn1nc(F)c2c(C(F)(F)F)cnnc21 | 84.1
C-N: [NH]C(N)C1CCSC1 + [CH2]n1nc(F)c2c(C(F)(F)F)cnnc21 | 81.9
C-N: [CH2]NC(N)C1CCSC1 + FC1=N[N]c2nncc(C(F)(F)F)c21 | 87.6
C-F: NC(NCn1n[c]c2c(C(F)(F)F)cnnc21)C1CCSC1 + [F] | 127.2
C-C: NC(NCn1nc(F)c2[c]cnnc21)C1CCSC1 + F[C](F)F | 106.4
C-F: NC(NCn1nc(F)c2c([C](F)F)cnnc21)C1CCSC1 + [F] | 113.6
C-C: N[CH]NCn1nc(F)c2c(C(F)(F)F)cnnc21 + [CH]1CCSC1 | 82.2
N-H: [NH]C(NCn1nc(F)c2c(C(F)(F)F)cnnc21)C1CCSC1 + [H] | 101.1
C-H: N[C](NCn1nc(F)c2c(C(F)(F)F)cnnc21)C1CCSC1 + [H] | 92.2
N-H: NC([N]Cn1nc(F)c2c(C(F)(F)F)cnnc21)C1CCSC1 + [H] | 100.8
C-H: NC(N[CH]n1nc(F)c2c(C(F)(F)F)cnnc21)C1CCSC1 + [H] | 89.3
C-H: NC(NCn1nc(F)c2c(C(F)(F)F)[c]nnc21)C1CCSC1 + [H] | 112.4
C-H: NC(NCn1nc(F)c2c(C(F)(F)F)cnnc21)[C]1CCSC1 + [H] | 98.1
C-H: NC(NCn1nc(F)c2c(C(F)(F)F)cnnc21)C1[CH]CSC1 + [H] | 98.5
C-H: NC(NCn1nc(F)c2c(C(F)(F)F)cnnc21)C1C[CH]SC1 + [H] | 91.2
C-H: NC(NCn1nc(F)c2c(C(F)(F)F)cnnc21)C1[CH]SCC1 + [H] | 90.6